# Electron affinities of radicals (computed, gas phase, 298.15 K, from a machine-learned potential, ±0.02 eV)

| radical | anion | electron affinity (eV) |
| --- | --- | --- |
| [NH]Cc1nsnc1F | [NH-]Cc1nsnc1F | 1.487 |